**Calculated reaction enthalpies from bond strengths (isolated molecules, 298.15 K, bond dissociation enthalpies in kcal/mol, ±0.6 kcal/mol)**

CC(C)c1ccc(CO)cc1 + chloromethane, CCl -> CCC(C)c1ccc(CO)cc1 + hydrogen chloride, Cl; broken C-H in CC(C)c1ccc(CO)cc1 101.6, C-Cl in chloromethane, CCl 83.6; formed C-C in CCC(C)c1ccc(CO)cc1 90.0, H-Cl in hydrogen chloride, Cl 103.0; ΔH 185.2 - 193.0 = -7.8 kcal/mol